Calculated isomers (gas phase, 298.15 K, ±1 kJ/mol)

**C8H16N2S**

isomer,relative enthalpy (kJ/mol)
C1C[C@@H]2CCNC[C@@H]2SCN1,15.8
C1C[C@@H]2CCNC[C@H]2SCN1,0.0

**C17H28FN2OPSi**

isomer,relative enthalpy (kJ/mol)
C[P@@](C/N=C\[C@H]1CCCCOC1)c1cc(F)ncc1[Si](C)(C)C,22.3
C[P@@](C/N=C\[C@@H]1CCCCOC1)c1cc(F)ncc1[Si](C)(C)C,21.2
C[P@@](C/N=C/[C@H]1CCCCOC1)c1cc(F)ncc1[Si](C)(C)C,1.4
C[P@@](C/N=C/[C@@H]1CCCCOC1)c1cc(F)ncc1[Si](C)(C)C,0.0

**C7H13NO2S**

isomer,relative enthalpy (kJ/mol)
CS(=O)(=O)C/N=C/C1CCC1,0.0
CS(=O)(=O)C/N=C\C1CCC1,9.3

**C9H12O**

isomer,relative enthalpy (kJ/mol)
C=CC/C=C/C=C/[C@@H]1CO1,0.0
C=CC/C=C\C=C/[C@@H]1CO1,12.6
C=CC/C=C/C=C\[C@@H]1CO1,6.6
C=CC/C=C\C=C\[C@@H]1CO1,7.3

**C6H11FS2**

isomer,relative enthalpy (kJ/mol)
CS[C@@H]1CSCC[C@@H]1F,3.9
CS[C@@H]1CSCC[C@H]1F,0.0

**C12H16N2O2**

isomer,relative enthalpy (kJ/mol)
CC(C)(C)/C=N/OC(=O)Cc1ccncc1,0.0
CC(C)(C)/C=N\OC(=O)Cc1ccncc1,12.1

**C17H31N3**

isomer,relative enthalpy (kJ/mol)
CN(C)[C@@]12CCN(/C=C/C3CCCCCC3)C[C@H]1NC2,63.7
CN(C)[C@@]12CCN(/C=C\C3CCCCCC3)C[C@@H]1NC2,20.8
CN(C)[C@@]12CCN(/C=C/C3CCCCCC3)C[C@@H]1NC2,0.0
CN(C)[C@@]12CCN(/C=C\C3CCCCCC3)C[C@H]1NC2,81.6

**C12H23BNO2P**

isomer,relative enthalpy (kJ/mol)
C#C[C@@]1(P(C)C)CCCC[C@H](NC)[C@@H]1B(O)O,4.0
C#C[C@@]1(P(C)C)CCCC[C@@H](NC)[C@H]1B(O)O,11.2
C#C[C@@]1(P(C)C)CCCC[C@@H](NC)[C@@H]1B(O)O,14.7
C#C[C@@]1(P(C)C)CCCC[C@H](NC)[C@H]1B(O)O,0.0